Relaxed molecules, calculated positions (bohr). Atoms in the order of the SMILES, hydrogens last

## COc1ccc(CCC[C@@H]2CO2)cc1

atom x y z
C1 -3.738 -7.782 -2.231
O2 -1.829 -7.465 -0.391
C3 -0.616 -5.195 -0.362
C4 -1.172 -3.186 -1.962
C5 0.208 -0.946 -1.767
C6 2.139 -0.669 -0.012
C7 3.608 1.758 0.216
C8 2.811 3.342 2.507
C9 0.100 4.314 2.363
C10 -0.287 6.237 0.316
C11 -2.728 6.564 -0.930
O12 -0.698 5.306 -2.198
C13 2.660 -2.711 1.584
C14 1.311 -4.947 1.423
H15 -4.452 -9.687 -1.987
H16 -5.274 -6.432 -1.958
H17 -2.978 -7.570 -4.137
H18 -2.651 -3.328 -3.358
H19 -0.247 0.619 -3.000
H20 5.616 1.323 0.389
H21 3.375 2.862 -1.507
H22 3.025 2.204 4.216
H23 4.097 4.948 2.698
H24 -0.409 5.190 4.163
H25 -1.204 2.745 2.051
H26 0.968 7.863 0.366
H27 -4.281 5.346 -0.381
H28 -3.241 8.379 -1.720
H29 4.163 -2.553 2.964
H30 1.727 -6.529 2.643

## [O-][N+]#Cc1ccc(C(F)(F)F)cc1

atom x y z
O1 3.433 7.746 5.155
N2 2.653 5.963 3.967
C3 1.903 4.245 2.822
C4 0.966 2.136 1.425
C5 -1.181 0.842 2.266
C6 -2.083 -1.206 0.910
C7 -0.849 -1.971 -1.282
C8 -1.880 -4.146 -2.783
F9 -3.589 -3.371 -4.483
F10 -0.063 -5.350 -4.058
F11 -3.027 -5.844 -1.307
C12 1.282 -0.691 -2.132
C13 2.195 1.360 -0.783
H14 -2.117 1.447 3.975
H15 -3.732 -2.219 1.558
H16 2.233 -1.304 -3.830
H17 3.853 2.363 -1.422